Effects of one substituent (computed, gas phase, 298.15 K, ±0.5 kcal/mol):

Addition of methanol to the carbonyl group with CO:

substituent: molecule, product, reaction enthalpy (kcal/mol)
- nitro: O=C(Cc1ccccc1)C[N+](=O)[O-], COC(O)(Cc1ccccc1)C[N+](=O)[O-], -13.9
- methoxycarbonyl: COC(=O)CC(=O)Cc1ccccc1, COC(=O)CC(O)(Cc1ccccc1)OC, -12.3
- mercapto: O=C(CS)Cc1ccccc1, COC(O)(CS)Cc1ccccc1, -12.2
- cyano: N#CCC(=O)Cc1ccccc1, COC(O)(CC#N)Cc1ccccc1, -11.6
- bromo: O=C(CBr)Cc1ccccc1, COC(O)(CBr)Cc1ccccc1, -11.5
- dimethylamino: CN(C)CC(=O)Cc1ccccc1, COC(O)(Cc1ccccc1)CN(C)C, -11.2
- fluoro: O=C(CF)Cc1ccccc1, COC(O)(CF)Cc1ccccc1, -10.8
- vinyl: C=CCC(=O)Cc1ccccc1, C=CCC(O)(Cc1ccccc1)OC, -10.5
- 2-furyl: O=C(Cc1ccccc1)Cc1ccco1, COC(O)(Cc1ccccc1)Cc1ccco1, -10.2
- cyclopropyl: O=C(Cc1ccccc1)CC1CC1, COC(O)(Cc1ccccc1)CC1CC1, -9.9
- hydroxymethyl: O=C(CCO)Cc1ccccc1, COC(O)(CCO)Cc1ccccc1, -8.9
- ethyl: CCCC(=O)Cc1ccccc1, CCCC(O)(Cc1ccccc1)OC, -8.6
- isopropyl: CC(C)CC(=O)Cc1ccccc1, COC(O)(Cc1ccccc1)CC(C)C, -7.3

Bond dissociation enthalpy:

substituent: molecule, product, bond dissociation enthalpy (kcal/mol)
- dimethylamino: C#CCC(=O)N(C)CN(C)C, C#C[CH2] + CN(C)CN(C)[C]=O, 72.5
- H: C#CCC(=O)N(C)C, C#C[CH2] + CN(C)[C]=O, 72.7
- methoxy: C#CCC(=O)N(C)COC, C#C[CH2] + COCN(C)[C]=O, 72.8
- cyclopropyl: C#CCC(=O)N(C)CC1CC1, C#C[CH2] + CN([C]=O)CC1CC1, 73.0
- methyl: C#CCC(=O)N(C)CC, C#C[CH2] + CCN(C)[C]=O, 73.0
- ethyl: C#CCC(=O)N(C)CCC, C#C[CH2] + CCCN(C)[C]=O, 73.1
- tert-butyl: C#CCC(=O)N(C)CC(C)(C)C, C#C[CH2] + CN([C]=O)CC(C)(C)C, 73.1
- isopropyl: C#CCC(=O)N(C)CC(C)C, C#C[CH2] + CC(C)CN(C)[C]=O, 73.1
- phenyl: C#CCC(=O)N(C)Cc1ccccc1, C#C[CH2] + CN([C]=O)Cc1ccccc1, 73.2
- methylthio: C#CCC(=O)N(C)CSC, C#C[CH2] + CSCN(C)[C]=O, 73.3
- ethynyl: C#CCC(=O)N(C)CC#C, C#C[CH2] + C#CCN(C)[C]=O, 73.4
- aminomethyl: C#CCC(=O)N(C)CCN, C#C[CH2] + CN([C]=O)CCN, 73.5
- vinyl: C#CCC(=O)N(C)CC=C, C#C[CH2] + C=CCN(C)[C]=O, 73.6
- acetoxy: C#CCC(=O)N(C)COC(C)=O, C#C[CH2] + CC(=O)OCN(C)[C]=O, 73.6
- amino: C#CCC(=O)N(C)CN, C#C[CH2] + CN([C]=O)CN, 73.7
- fluoro: C#CCC(=O)N(C)CF, C#C[CH2] + CN([C]=O)CF, 73.8
- benzyl: C#CCC(=O)N(C)CCc1ccccc1, C#C[CH2] + CN([C]=O)CCc1ccccc1, 73.8
- trifluoromethyl: C#CCC(=O)N(C)CC(F)(F)F, C#C[CH2] + CN([C]=O)CC(F)(F)F, 74.1
- cyano: C#CCC(=O)N(C)CC#N, C#C[CH2] + CN([C]=O)CC#N, 74.2
- mercapto: C#CCC(=O)N(C)CS, C#C[CH2] + CN([C]=O)CS, 74.2
- carboxy: C#CCC(=O)N(C)CC(=O)O, C#C[CH2] + CN([C]=O)CC(=O)O, 74.2
- formyl: C#CCC(=O)N(C)CC=O, C#C[CH2] + CN([C]=O)CC=O, 74.4
- methoxycarbonyl: C#CCC(=O)N(C)CC(=O)OC, C#C[CH2] + COC(=O)CN(C)[C]=O, 74.4
- hydroxy: C#CCC(=O)N(C)CO, C#C[CH2] + CN([C]=O)CO, 74.4
- hydroxymethyl: C#CCC(=O)N(C)CCO, C#C[CH2] + CN([C]=O)CCO, 74.5
- chloro: C#CCC(=O)N(C)CCl, C#C[CH2] + CN([C]=O)CCl, 74.5
- acetamido: C#CCC(=O)N(C)CNC(C)=O, C#C[CH2] + CC(=O)NCN(C)[C]=O, 74.5
- acetyl: C#CCC(=O)N(C)CC(C)=O, C#C[CH2] + CC(=O)CN(C)[C]=O, 74.6
- methylsulfonyl: C#CCC(=O)N(C)CS(C)(=O)=O, C#C[CH2] + CN([C]=O)CS(C)(=O)=O, 74.9
- bromo: C#CCC(=O)N(C)CBr, C#C[CH2] + CN([C]=O)CBr, 74.9
- nitro: C#CCC(=O)N(C)C[N+](=O)[O-], C#C[CH2] + CN([C]=O)C[N+](=O)[O-], 75.0
- carbamoyl: C#CCC(=O)N(C)CC(N)=O, C#C[CH2] + CN([C]=O)CC(N)=O, 75.1

Proton affinity:

substituent: molecule, product, proton affinity (kcal/mol)
- H: C=C(C)C(C)(O)C#N, C=C(C)C(C)(O)C#[NH+], 189.9
- silyl: C=C(C)C(O)(C#N)C[SiH3], C=C(C)C(O)(C#[NH+])C[SiH3], 190.6
- hydroxy: C=C(C)C(O)(C#N)CO, C=C(C)C(O)(C#[NH+])CO, 191.3
- ethyl: C=C(C)C(O)(C#N)CCC, C=C(C)C(O)(C#[NH+])CCC, 192.2
- methylsulfonyl: C=C(C)C(O)(C#N)CS(C)(=O)=O, C=C(C)C(O)(C#[NH+])CS(C)(=O)=O, 192.3
- amino: C=C(C)C(O)(C#N)CN, C=C(C)C(O)(C#[NH+])CN, 192.6
- hydroxymethyl: C=C(C)C(O)(C#N)CCO, C=C(C)C(O)(C#[NH+])CCO, 194.0
- dimethylphosphino: C=C(C)C(O)(C#N)CP(C)C, C=C(C)C(O)(C#[NH+])CP(C)C, 194.4
- benzyl: C=C(C)C(O)(C#N)CCc1ccccc1, C=C(C)C(O)(C#[NH+])CCc1ccccc1, 198.7